# Calculated vibrations (gas phase, harmonic)

## CN(c1nnco1)[C@@]12CCC[C@@](C)(OC(F)(F)F)[C@@H]1C[C@H]2[N+](=O)[O-], C13H17F3N4O4

Harmonic vibrations (cm^-1): 37, 45, 48, 51, 69, 88, 108, 122, 127, 142, 176, 184, 194, 228, 238, 260, 280, 296, 300, 318, 332, 340, 346, 384, 392, 423, 450, 470, 482, 523, 537, 584, 606, 628, 639, 654, 681, 701, 734, 744, 755, 777, 809, 814, 856, 864, 889, 919, 933, 955, 960, 968, 975, 995, 1004, 1026, 1034, 1049, 1070, 1081, 1094, 1112, 1134, 1156, 1162, 1174, 1184, 1187, 1194, 1208, 1222, 1240, 1254, 1270, 1274, 1278, 1293, 1302, 1317, 1343, 1349, 1366, 1386, 1393, 1406, 1408, 1424, 1438, 1469, 1480, 1489, 1498, 1503, 1505, 1512, 1514, 1533, 1573, 1605, 1655, 3034, 3035, 3052, 3055, 3056, 3085, 3100, 3115, 3121, 3124, 3136, 3145, 3146, 3149, 3188, 3197, 3303
Zero-point energy: 199.6 kcal/mol
Entropy at 298.15 K (vibrations below 60 cm^-1 counted as 60): 630.9 J/(mol K)
Rotational constants (GHz): 0.449, 0.162, 0.147

## CN(c1nnco1)[C@@H]1CC[C@@H]2NSC[C@@H]21, C9H14N4OS

Harmonic vibrations (cm^-1): 31, 51, 63, 116, 137, 171, 183, 215, 233, 308, 334, 362, 376, 437, 505, 541, 580, 619, 642, 673, 724, 727, 756, 786, 812, 821, 841, 866, 905, 936, 961, 966, 969, 998, 1002, 1028, 1060, 1081, 1092, 1120, 1124, 1153, 1158, 1174, 1202, 1215, 1234, 1253, 1268, 1275, 1298, 1319, 1330, 1342, 1347, 1378, 1396, 1419, 1422, 1467, 1486, 1490, 1505, 1514, 1523, 1572, 1648, 2976, 3011, 3051, 3058, 3065, 3079, 3110, 3119, 3125, 3131, 3138, 3175, 3300, 3489
Zero-point energy: 150.6 kcal/mol
Entropy at 298.15 K (vibrations below 60 cm^-1 counted as 60): 478.3 J/(mol K)
Rotational constants (GHz): 1.116, 0.345, 0.314

## CN(c1nnco1)[C@@H]1CC[C@@H]2NSC[C@H]21, C9H14N4OS

Harmonic vibrations (cm^-1): 29, 45, 59, 106, 150, 163, 196, 212, 218, 276, 326, 331, 354, 415, 468, 523, 558, 588, 632, 640, 678, 707, 723, 745, 805, 814, 867, 919, 933, 951, 961, 976, 988, 1006, 1018, 1056, 1080, 1092, 1113, 1123, 1144, 1154, 1158, 1176, 1206, 1221, 1235, 1242, 1271, 1284, 1291, 1325, 1326, 1356, 1362, 1388, 1415, 1431, 1454, 1464, 1496, 1501, 1504, 1513, 1528, 1571, 1653, 2996, 3019, 3022, 3043, 3075, 3077, 3100, 3115, 3119, 3129, 3136, 3160, 3302, 3463
Zero-point energy: 150.5 kcal/mol
Entropy at 298.15 K (vibrations below 60 cm^-1 counted as 60): 483.5 J/(mol K)
Rotational constants (GHz): 1.011, 0.340, 0.286

## CN(c1nnn[nH]1)C(C)(C)C, C6H13N5

Harmonic vibrations (cm^-1): 33, 59, 143, 183, 230, 238, 279, 302, 314, 322, 351, 393, 420, 427, 496, 527, 565, 627, 726, 778, 795, 912, 936, 949, 964, 1006, 1045, 1052, 1063, 1081, 1106, 1146, 1159, 1204, 1253, 1261, 1275, 1301, 1388, 1402, 1406, 1430, 1438, 1465, 1485, 1489, 1498, 1506, 1513, 1517, 1522, 1539, 1600, 3033, 3037, 3039, 3046, 3114, 3119, 3122, 3126, 3128, 3129, 3136, 3169, 3686
Zero-point energy: 128.7 kcal/mol
Entropy at 298.15 K (vibrations below 60 cm^-1 counted as 60): 428.5 J/(mol K)
Rotational constants (GHz): 2.136, 0.829, 0.722

## CN(c1nnn[nH]1)[C@@H]1CSCC[C@@H]2CS[C@@H](P(C)C)C[C@H]21, C13H24N5PS2

Harmonic vibrations (cm^-1): 23, 30, 36, 52, 90, 99, 114, 123, 135, 142, 170, 182, 187, 199, 212, 230, 242, 248, 257, 287, 306, 308, 335, 339, 376, 402, 417, 437, 453, 488, 526, 585, 630, 639, 641, 657, 677, 695, 727, 729, 732, 771, 784, 786, 820, 832, 854, 875, 885, 900, 916, 927, 961, 968, 988, 1003, 1017, 1052, 1054, 1059, 1072, 1080, 1089, 1110, 1121, 1136, 1154, 1159, 1168, 1174, 1185, 1204, 1213, 1243, 1268, 1272, 1275, 1289, 1306, 1310, 1316, 1327, 1330, 1346, 1351, 1357, 1376, 1380, 1389, 1407, 1432, 1462, 1464, 1465, 1467, 1469, 1471, 1477, 1482, 1484, 1495, 1500, 1512, 1519, 1647, 3001, 3010, 3019, 3025, 3027, 3030, 3030, 3038, 3039, 3050, 3065, 3073, 3089, 3091, 3102, 3107, 3115, 3116, 3116, 3124, 3125, 3125, 3158, 3484
Zero-point energy: 236.6 kcal/mol
Entropy at 298.15 K (vibrations below 60 cm^-1 counted as 60): 640.8 J/(mol K)
Rotational constants (GHz): 0.292, 0.233, 0.159

## CN(c1nnn[nH]1)[C@@H]1CSCC[C@@H]2CS[C@H](P(C)C)C[C@@H]21, C13H24N5PS2

Harmonic vibrations (cm^-1): 20, 31, 38, 43, 69, 86, 100, 112, 159, 165, 180, 190, 194, 198, 215, 226, 237, 255, 262, 282, 294, 320, 330, 335, 344, 367, 395, 425, 437, 472, 507, 537, 600, 616, 659, 674, 689, 703, 710, 725, 731, 755, 777, 797, 827, 833, 848, 875, 877, 913, 922, 947, 955, 969, 982, 1001, 1004, 1042, 1047, 1056, 1065, 1067, 1079, 1113, 1122, 1144, 1149, 1156, 1162, 1177, 1182, 1205, 1240, 1253, 1266, 1273, 1276, 1293, 1302, 1320, 1320, 1325, 1333, 1335, 1352, 1361, 1380, 1400, 1407, 1418, 1426, 1456, 1464, 1465, 1466, 1470, 1475, 1476, 1479, 1482, 1492, 1498, 1504, 1518, 1629, 2970, 2981, 2999, 3018, 3026, 3032, 3034, 3037, 3038, 3043, 3062, 3065, 3086, 3090, 3096, 3098, 3116, 3122, 3123, 3126, 3126, 3128, 3169, 3691
Zero-point energy: 236.5 kcal/mol
Entropy at 298.15 K (vibrations below 60 cm^-1 counted as 60): 646.8 J/(mol K)
Rotational constants (GHz): 0.333, 0.164, 0.144